# Conformers (calculated, isolated molecules, atoms numbered as in the SMILES, hydrogens last, from a machine-learned potential, ±0.1 kcal/mol)

## C=C[C@H](CO)N/C=C\c1ccc(OC)cc1

conformer: shape | ΔE (kcal/mol)
1: C1-C2-C3-C4 -118°; C2-C3-C4-O5 179°; C3-C4-O5-H23 40°; C2-C3-N6-C7 -72°; C3-N6-C7-C8 148° | 0.00
2: C1-C2-C3-C4 -126°; C2-C3-C4-O5 -64°; C3-C4-O5-H23 -46°; C2-C3-N6-C7 -162°; C3-N6-C7-C8 154° | 0.94
3: C1-C2-C3-C4 -113°; C2-C3-C4-O5 -179°; C3-C4-O5-H23 40°; C2-C3-N6-C7 54°; C3-N6-C7-C8 -150° | 1.12
4: C1-C2-C3-C4 -120°; C2-C3-C4-O5 -61°; C3-C4-O5-H23 -43°; C2-C3-N6-C7 -57°; C3-N6-C7-C8 -149° | 1.17
5: C1-C2-C3-C4 -113°; C2-C3-C4-O5 -179°; C3-C4-O5-H23 172°; C2-C3-N6-C7 -66°; C3-N6-C7-C8 -146° | 1.60

## CN(CCl)[C@H](CCCc1ccc(P(C)C)c(NO)c1)c1ncsn1

1: C1-N2-C3-Cl4 69°; C1-N2-C5-C6 -175°; N2-C5-C6-C7 -173°; C5-C6-C7-C8 175°; C6-C7-C8-C9 -63° | 0.00
2: C1-N2-C3-Cl4 -68°; C1-N2-C5-C6 -47°; N2-C5-C6-C7 175°; C5-C6-C7-C8 -60°; C6-C7-C8-C9 -49° | 0.55
3: C1-N2-C3-Cl4 -65°; C1-N2-C5-C6 -50°; N2-C5-C6-C7 -177°; C5-C6-C7-C8 -174°; C6-C7-C8-C9 61° | 0.71
4: C1-N2-C3-Cl4 -59°; C1-N2-C5-C6 -151°; N2-C5-C6-C7 59°; C5-C6-C7-C8 -91°; C6-C7-C8-C9 -179° | 2.04
5: C1-N2-C3-Cl4 -58°; C1-N2-C5-C6 -152°; N2-C5-C6-C7 53°; C5-C6-C7-C8 57°; C6-C7-C8-C9 174° | 2.52

## CC(C)NC(=S)NBr

1: C1-C2-N4-C5 -153°; C2-N4-C5-S6 2°; N4-C5-N7-Br8 -30° | 0.00
2: C1-C2-N4-C5 65°; C2-N4-C5-S6 1°; N4-C5-N7-Br8 -31° | 3.41
3: C1-C2-N4-C5 -82°; C2-N4-C5-S6 149°; N4-C5-N7-Br8 -57° | 4.41
4: C1-C2-N4-C5 -79°; C2-N4-C5-S6 -8°; N4-C5-N7-Br8 165° | 6.44
5: C1-C2-N4-C5 -169°; C2-N4-C5-S6 -168°; N4-C5-N7-Br8 163° | 7.54

## c1ncc2c(n1)CCSCC2

1: differs in other angles | 0.00
2: differs in other angles | 3.08

## O[C@H](Cc1ccc(F)cc1)[C@H](O)C1CCC1

1: H17-O1-C2-C3 -49°; O1-C2-C3-C4 58°; C2-C3-C4-C5 -98°; O1-C2-C11-O12 58°; C2-C11-O12-H26 -51° | 0.00
2: H17-O1-C2-C3 97°; O1-C2-C3-C4 -67°; C2-C3-C4-C5 77°; O1-C2-C11-O12 42°; C2-C11-O12-H26 73°; hydrogen bond O1-H···O12 2.07 Å | 0.31
3: H17-O1-C2-C3 -48°; O1-C2-C3-C4 58°; C2-C3-C4-C5 81°; O1-C2-C11-O12 56°; C2-C11-O12-H26 -48°; hydrogen bond O12-H···O1 2.21 Å | 0.61
4: H17-O1-C2-C3 -45°; O1-C2-C3-C4 176°; C2-C3-C4-C5 99°; O1-C2-C11-O12 59°; C2-C11-O12-H26 -52° | 0.71
5: H17-O1-C2-C3 -46°; O1-C2-C3-C4 178°; C2-C3-C4-C5 -83°; O1-C2-C11-O12 61°; C2-C11-O12-H26 -51° | 1.42

## C#CON[C@]1(O)C[C@]1(Cl)/C(=N\c1cccc(C#N)c1Br)OC

1: C2-O3-N4-C5 -143°; O3-N4-C5-O6 -54°; N4-C5-O6-H25 71°; C7-C8-C10-N11 43°; C10-N11-C12-C13 68° | 0.00
2: C2-O3-N4-C5 105°; O3-N4-C5-O6 64°; N4-C5-O6-H25 -72°; C7-C8-C10-N11 46°; C10-N11-C12-C13 70° | 0.60
3: C2-O3-N4-C5 -138°; O3-N4-C5-O6 -58°; N4-C5-O6-H25 78°; C7-C8-C10-N11 23°; C10-N11-C12-C13 -110° | 1.34
4: C2-O3-N4-C5 -139°; O3-N4-C5-O6 -58°; N4-C5-O6-H25 78°; C7-C8-C10-N11 -177°; C10-N11-C12-C13 78° | 1.53
5: C2-O3-N4-C5 112°; O3-N4-C5-O6 68°; N4-C5-O6-H25 -74°; C7-C8-C10-N11 -124°; C10-N11-C12-C13 -57° | 2.21